Isomers (calculated, isolated molecules, 298.15 K, ±0.9 kJ/mol)

**C9H14FN5O4S2**

isomer: relative enthalpy (kJ/mol)
- COC(=O)C[C@](C)(CF)N1c2snnc2N[C@@H]1S(N)(=O)=O: 0.0
- COC(=O)C[C@](C)(CF)N1c2snnc2N[C@H]1S(N)(=O)=O: 6.7

**C16H28S**

- C1CC[C@H]2CSC[C@H]3CCCC[C@@H]3C[C@@H]2CC1: 0.0
- C1CC[C@H]2CSC[C@H]3CCCC[C@H]3C[C@@H]2CC1: 4.3
- C1CC[C@H]2CSC[C@H]3CCCC[C@@H]3C[C@H]2CC1: 2.2
- C1CC[C@H]2CSC[C@H]3CCCC[C@H]3C[C@H]2CC1: 14.1

**C3H7N3O2**

- NC/N=C\C[N+](=O)[O-]: 15.3
- NC/N=C/C[N+](=O)[O-]: 0.0

**C8H11F**

- F[C@H]1C[C@@H]1/C=C/C1CC1: 0.3
- F[C@H]1C[C@H]1/C=C/C1CC1: 0.1
- F[C@H]1C[C@H]1/C=C\C1CC1: 0.0
- F[C@H]1C[C@@H]1/C=C\C1CC1: 3.2

**C10H16BrNO2SSi**

- COc1sc(C)c(/C=N\O[Si](C)(C)C)c1Br: 8.4
- COc1sc(C)c(/C=N/O[Si](C)(C)C)c1Br: 0.0

**C5H8ClNO**

- CC(=O)[C@H]1C[N@@]1CCl: 12.0
- CC(=O)[C@H]1C[N@]1CCl: 0.0